# Bonds broken and formed, calculated (gas phase, 298.15 K, bond dissociation enthalpies in kJ/mol, from a machine-learned potential, ±3 kJ/mol)

CN(C)c1cnc(-c2ccccc2)cn1 + chloromethane, CCl → methane, C + CN(CCl)c1cnc(-c2ccccc2)cn1: ΔH -35 kJ/mol
  broken: H-C in CN(C)c1cnc(-c2ccccc2)cn1 379, C-Cl in chloromethane, CCl 350
  formed: H-C in methane, C 438, C-Cl in CN(CCl)c1cnc(-c2ccccc2)cn1 326

CN(C)c1cnc(Cc2ccccc2)cn1 + chlorine, ClCl → hydrogen chloride, Cl + CN(C)c1cnc(Cc2cccc(Cl)c2)cn1: ΔH -125 kJ/mol
  broken: H-C in CN(C)c1cnc(Cc2ccccc2)cn1 470, Cl-Cl in chlorine, ClCl 242
  formed: H-Cl in hydrogen chloride, Cl 431, C-Cl in CN(C)c1cnc(Cc2cccc(Cl)c2)cn1 406

CN(C)c1cnc(S(C)(=O)=O)cn1 + hydrogen fluoride, F → CS(=O)(=O)c1cnc(F)cn1 + dimethylamine, CNC: ΔH 71 kJ/mol
  broken: C-N in CN(C)c1cnc(S(C)(=O)=O)cn1 417, F-H in hydrogen fluoride, F 570
  formed: C-F in CS(=O)(=O)c1cnc(F)cn1 523, N-H in dimethylamine, CNC 393